Effects of one substituent, computed (gas phase, 298.15 K, ±2 kJ/mol)

Bond dissociation enthalpy

substituent: molecule, product, bond dissociation enthalpy (kJ/mol)
bromo: O=[N+]([O-])c1cccc2cc(Br)[nH]c12, O=[N+]([O-])c1cccc2c1[N]C(Br)=C2 + [H], 420.1
acetoxy: CC(=O)Oc1cc2cccc([N+](=O)[O-])c2[nH]1, CC(=O)OC1=Cc2cccc([N+](=O)[O-])c2[N]1 + [H], 409.3
hydroxymethyl: O=[N+]([O-])c1cccc2cc(CO)[nH]c12, O=[N+]([O-])c1cccc2c1[N]C(CO)=C2 + [H], 424.8
carbamoyl: NC(=O)c1cc2cccc([N+](=O)[O-])c2[nH]1, NC(=O)C1=Cc2cccc([N+](=O)[O-])c2[N]1 + [H], 417.1
tert-butyl: CC(C)(C)c1cc2cccc([N+](=O)[O-])c2[nH]1, CC(C)(C)C1=Cc2cccc([N+](=O)[O-])c2[N]1 + [H], 424.2
methylthio: CSc1cc2cccc([N+](=O)[O-])c2[nH]1, CSC1=Cc2cccc([N+](=O)[O-])c2[N]1 + [H], 416.8
aminomethyl: NCc1cc2cccc([N+](=O)[O-])c2[nH]1, NCC1=Cc2cccc([N+](=O)[O-])c2[N]1 + [H], 424.7
ethynyl: C#Cc1cc2cccc([N+](=O)[O-])c2[nH]1, C#CC1=Cc2cccc([N+](=O)[O-])c2[N]1 + [H], 433.7
cyclopropyl: O=[N+]([O-])c1cccc2cc(C3CC3)[nH]c12, O=[N+]([O-])c1cccc2c1[N]C(C1CC1)=C2 + [H], 414.6
trifluoromethyl: O=[N+]([O-])c1cccc2cc(C(F)(F)F)[nH]c12, O=[N+]([O-])c1cccc2c1[N]C(C(F)(F)F)=C2 + [H], 431.5
mercapto: O=[N+]([O-])c1cccc2cc(S)[nH]c12, O=[N+]([O-])c1cccc2c1[N]C(S)=C2 + [H], 410.1
methoxy: COc1cc2cccc([N+](=O)[O-])c2[nH]1, COC1=Cc2cccc([N+](=O)[O-])c2[N]1 + [H], 388.2
isopropyl: CC(C)c1cc2cccc([N+](=O)[O-])c2[nH]1, CC(C)C1=Cc2cccc([N+](=O)[O-])c2[N]1 + [H], 424.4
chloro: O=[N+]([O-])c1cccc2cc(Cl)[nH]c12, O=[N+]([O-])c1cccc2c1[N]C(Cl)=C2 + [H], 418.5
amino: Nc1cc2cccc([N+](=O)[O-])c2[nH]1, NC1=Cc2cccc([N+](=O)[O-])c2[N]1 + [H], 382.8
formyl: O=Cc1cc2cccc([N+](=O)[O-])c2[nH]1, O=CC1=Cc2cccc([N+](=O)[O-])c2[N]1 + [H], 437.6
phenyl: O=[N+]([O-])c1cccc2cc(-c3ccccc3)[nH]c12, O=[N+]([O-])c1cccc2c1[N]C(c1ccccc1)=C2 + [H], 417.7
dimethylamino: CN(C)c1cc2cccc([N+](=O)[O-])c2[nH]1, CN(C)C1=Cc2cccc([N+](=O)[O-])c2[N]1 + [H], 373.4
methylsulfonyl: CS(=O)(=O)c1cc2cccc([N+](=O)[O-])c2[nH]1, CS(=O)(=O)C1=Cc2cccc([N+](=O)[O-])c2[N]1 + [H], 428.0
H: O=[N+]([O-])c1cccc2cc[nH]c12, O=[N+]([O-])c1cccc2c1[N]C=C2 + [H], 431.4
fluoro: O=[N+]([O-])c1cccc2cc(F)[nH]c12, O=[N+]([O-])c1cccc2c1[N]C(F)=C2 + [H], 404.9
nitro: O=[N+]([O-])c1cc2cccc([N+](=O)[O-])c2[nH]1, O=[N+]([O-])C1=Cc2cccc([N+](=O)[O-])c2[N]1 + [H], 439.5
ethyl: CCc1cc2cccc([N+](=O)[O-])c2[nH]1, CCC1=Cc2cccc([N+](=O)[O-])c2[N]1 + [H], 423.2
cyano: N#Cc1cc2cccc([N+](=O)[O-])c2[nH]1, N#CC1=Cc2cccc([N+](=O)[O-])c2[N]1 + [H], 436.4
vinyl: C=Cc1cc2cccc([N+](=O)[O-])c2[nH]1, C=CC1=Cc2cccc([N+](=O)[O-])c2[N]1 + [H], 425.3
carboxy: O=C(O)c1cc2cccc([N+](=O)[O-])c2[nH]1, O=C(O)C1=Cc2cccc([N+](=O)[O-])c2[N]1 + [H], 432.8
acetyl: CC(=O)c1cc2cccc([N+](=O)[O-])c2[nH]1, CC(=O)C1=Cc2cccc([N+](=O)[O-])c2[N]1 + [H], 434.0
hydroxy: O=[N+]([O-])c1cccc2cc(O)[nH]c12, O=[N+]([O-])c1cccc2c1[N]C(O)=C2 + [H], 386.8
acetamido: CC(=O)Nc1cc2cccc([N+](=O)[O-])c2[nH]1, CC(=O)NC1=Cc2cccc([N+](=O)[O-])c2[N]1 + [H], 399.4
methoxycarbonyl: COC(=O)c1cc2cccc([N+](=O)[O-])c2[nH]1, COC(=O)C1=Cc2cccc([N+](=O)[O-])c2[N]1 + [H], 441.8

vinyl: C=CCCCCc1ccccc1, [CH2]C=C + [CH2]CCc1ccccc1, 312.4
nitro: O=[N+]([O-])CCCCc1ccccc1, [CH2][N+](=O)[O-] + [CH2]CCc1ccccc1, 382.3
methyl: CCCCCc1ccccc1, [CH2]C + [CH2]CCc1ccccc1, 370.6
bromo: BrCCCCc1ccccc1, [CH2]Br + [CH2]CCc1ccccc1, 377.1
methylthio: CSCCCCc1ccccc1, [CH2]SC + [CH2]CCc1ccccc1, 344.6
methoxy: COCCCCc1ccccc1, [CH2]OC + [CH2]CCc1ccccc1, 362.0
hydroxy: OCCCCc1ccccc1, [CH2]O + [CH2]CCc1ccccc1, 361.7
isopropyl: CC(C)CCCCc1ccccc1, [CH2]C(C)C + [CH2]CCc1ccccc1, 371.4
H: CCCCc1ccccc1, [CH3] + [CH2]CCc1ccccc1, 374.4
carbamoyl: NC(=O)CCCCc1ccccc1, [CH2]C(N)=O + [CH2]CCc1ccccc1, 362.5
formyl: O=CCCCCc1ccccc1, [CH2]C=O + [CH2]CCc1ccccc1, 346.8
benzyl: c1ccc(CCCCCc2ccccc2)cc1, [CH2]Cc1ccccc1 + [CH2]CCc1ccccc1, 376.3
acetyl: CC(=O)CCCCc1ccccc1, [CH2]C(C)=O + [CH2]CCc1ccccc1, 353.6
ethyl: CCCCCCc1ccccc1, [CH2]CC + [CH2]CCc1ccccc1, 372.2
tert-butyl: CC(C)(C)CCCCc1ccccc1, [CH2]C(C)(C)C + [CH2]CCc1ccccc1, 372.3
methylsulfonyl: CS(=O)(=O)CCCCc1ccccc1, [CH2]S(C)(=O)=O + [CH2]CCc1ccccc1, 390.7
aminomethyl: NCCCCCc1ccccc1, [CH2]CN + [CH2]CCc1ccccc1, 373.1
amino: NCCCCc1ccccc1, [CH2]N + [CH2]CCc1ccccc1, 342.7
dimethylamino: CN(C)CCCCc1ccccc1, [CH2]N(C)C + [CH2]CCc1ccccc1, 340.5
cyclopropyl: c1ccc(CCCCC2CC2)cc1, [CH2]CCc1ccccc1 + [CH2]C1CC1, 361.2
ethynyl: C#CCCCCc1ccccc1, C#C[CH2] + [CH2]CCc1ccccc1, 329.6
fluoro: FCCCCc1ccccc1, [CH2]F + [CH2]CCc1ccccc1, 385.9
methylsulfonyloxy: CS(=O)(=O)OCCCCc1ccccc1, [CH2]OS(C)(=O)=O + [CH2]CCc1ccccc1, 383.3
trifluoromethyl: FC(F)(F)CCCCc1ccccc1, [CH2]C(F)(F)F + [CH2]CCc1ccccc1, 390.1
mercapto: SCCCCc1ccccc1, [CH2]S + [CH2]CCc1ccccc1, 348.9
sulfooxy: O=S(=O)(O)OCCCCc1ccccc1, [CH2]OS(=O)(=O)O + [CH2]CCc1ccccc1, 400.7
cyano: N#CCCCCc1ccccc1, [CH2]C#N + [CH2]CCc1ccccc1, 350.7
carboxy: O=C(O)CCCCc1ccccc1, [CH2]C(=O)O + [CH2]CCc1ccccc1, 360.9
chloro: ClCCCCc1ccccc1, [CH2]Cl + [CH2]CCc1ccccc1, 372.1
methoxycarbonyl: COC(=O)CCCCc1ccccc1, [CH2]C(=O)OC + [CH2]CCc1ccccc1, 359.6
nitrosooxy: O=NOCCCCc1ccccc1, [CH2]ON=O + [CH2]CCc1ccccc1, 369.1
hydroxymethyl: OCCCCCc1ccccc1, [CH2]CO + [CH2]CCc1ccccc1, 372.7
phenyl: c1ccc(CCCCc2ccccc2)cc1, [CH2]c1ccccc1 + [CH2]CCc1ccccc1, 324.7
acetamido: CC(=O)NCCCCc1ccccc1, [CH2]NC(C)=O + [CH2]CCc1ccccc1, 351.7
acetoxy: CC(=O)OCCCCc1ccccc1, [CH2]OC(C)=O + [CH2]CCc1ccccc1, 375.3

Deprotonation enthalpy

substituent: molecule, product, deprotonation enthalpy (kJ/mol)
vinyl: C=CCNS(=O)(=O)CC(C)C, C=CCNS(=O)(=O)[CH-]C(C)C, 1533.2
carbamoyl: CC(C)CS(=O)(=O)NCC(N)=O, CC(C)[CH-]S(=O)(=O)NCC(N)=O, 1491.8
benzyl: CC(C)CS(=O)(=O)NCCc1ccccc1, CC(C)[CH-]S(=O)(=O)NCCc1ccccc1, 1529.9
formyl: CC(C)CS(=O)(=O)NCC=O, CC(C)[CH-]S(=O)(=O)NCC=O, 1510.6
methoxy: COCNS(=O)(=O)CC(C)C, COCNS(=O)(=O)[CH-]C(C)C, 1535.2
ethynyl: C#CCNS(=O)(=O)CC(C)C, C#CCNS(=O)(=O)[CH-]C(C)C, 1521.7
isopropyl: CC(C)CNS(=O)(=O)CC(C)C, CC(C)[CH-]S(=O)(=O)NCC(C)C, 1536.1
ethyl: CCCNS(=O)(=O)CC(C)C, CCCNS(=O)(=O)[CH-]C(C)C, 1537.3
phenyl: CC(C)CS(=O)(=O)NCc1ccccc1, CC(C)[CH-]S(=O)(=O)NCc1ccccc1, 1534.1
H: CNS(=O)(=O)CC(C)C, CNS(=O)(=O)[CH-]C(C)C, 1539.2
methylthio: CSCNS(=O)(=O)CC(C)C, CSCNS(=O)(=O)[CH-]C(C)C, 1517.7
methyl: CCNS(=O)(=O)CC(C)C, CCNS(=O)(=O)[CH-]C(C)C, 1536.7
acetamido: CC(=O)NCNS(=O)(=O)CC(C)C, CC(=O)NCNS(=O)(=O)[CH-]C(C)C, 1505.0
amino: CC(C)CS(=O)(=O)NCN, CC(C)[CH-]S(=O)(=O)NCN, 1534.3
trifluoromethyl: CC(C)CS(=O)(=O)NCC(F)(F)F, CC(C)[CH-]S(=O)(=O)NCC(F)(F)F, 1511.1
mercapto: CC(C)CS(=O)(=O)NCS, CC(C)[CH-]S(=O)(=O)NCS, 1517.6
acetoxy: CC(=O)OCNS(=O)(=O)CC(C)C, CC(=O)OCNS(=O)(=O)[CH-]C(C)C, 1516.3
methylsulfonyl: CC(C)CS(=O)(=O)NCS(C)(=O)=O, CC(C)[CH-]S(=O)(=O)NCS(C)(=O)=O, 1486.3
dimethylamino: CC(C)CS(=O)(=O)NCN(C)C, CC(C)[CH-]S(=O)(=O)NCN(C)C, 1530.9
aminomethyl: CC(C)CS(=O)(=O)NCCN, CC(C)[CH-]S(=O)(=O)NCCN, 1533.9
fluoro: CC(C)CS(=O)(=O)NCF, CC(C)[CH-]S(=O)(=O)NCF, 1526.7
nitro: CC(C)CS(=O)(=O)NC[N+](=O)[O-], CC(C)[CH-]S(=O)(=O)NC[N+](=O)[O-], 1493.2
hydroxymethyl: CC(C)CS(=O)(=O)NCCO, CC(C)[CH-]S(=O)(=O)NCCO, 1510.8
cyclopropyl: CC(C)CS(=O)(=O)NCC1CC1, CC(C)[CH-]S(=O)(=O)NCC1CC1, 1541.3
hydroxy: CC(C)CS(=O)(=O)NCO, CC(C)[CH-]S(=O)(=O)NCO, 1519.2
acetyl: CC(=O)CNS(=O)(=O)CC(C)C, CC(=O)CNS(=O)(=O)[CH-]C(C)C, 1526.6
carboxy: CC(C)CS(=O)(=O)NCC(=O)O, CC(C)[CH-]S(=O)(=O)NCC(=O)O, 1473.1
bromo: CC(C)CS(=O)(=O)NCBr, CC(C)[CH-]S(=O)(=O)NCBr, 1514.5
cyano: CC(C)CS(=O)(=O)NCC#N, CC(C)[CH-]S(=O)(=O)NCC#N, 1492.4
tert-butyl: CC(C)CS(=O)(=O)NCC(C)(C)C, CC(C)[CH-]S(=O)(=O)NCC(C)(C)C, 1534.0
methoxycarbonyl: COC(=O)CNS(=O)(=O)CC(C)C, COC(=O)CNS(=O)(=O)[CH-]C(C)C, 1524.3
chloro: CC(C)CS(=O)(=O)NCCl, CC(C)[CH-]S(=O)(=O)NCCl, 1515.8